## Computed conformers (isolated molecules, atoms numbered as in the SMILES, hydrogens last, machine-learned potential, ±0.1 kcal/mol)

### O=C(Nc1cscn1)c1nnn[nH]1

conformer: shape | ΔE (kcal/mol)
1: O1-C2-N3-C4 0°; C2-N3-C4-C5 0°; O1-C2-C9-N10 180° | 0.00
2: O1-C2-N3-C4 0°; C2-N3-C4-C5 -180°; O1-C2-C9-N10 180° | 7.38

### C#CCCc1cccc(C(C)(C)C)c1

1: C2-C3-C4-C5 65°; C3-C4-C5-C6 87°; C8-C9-C10-C11 1° | 0.00
2: C2-C3-C4-C5 -180°; C3-C4-C5-C6 90°; C8-C9-C10-C11 1° | 0.07
3: C2-C3-C4-C5 179°; C3-C4-C5-C6 -90°; C8-C9-C10-C11 59° | 0.10
4: C2-C3-C4-C5 -66°; C3-C4-C5-C6 95°; C8-C9-C10-C11 -179° | 0.43
5: C2-C3-C4-C5 -66°; C3-C4-C5-C6 94°; C8-C9-C10-C11 1° | 0.43

### C#CCCC(=N)OC

1: C2-C3-C4-C5 -62°; C3-C4-C5-N6 122°; C4-C5-O7-C8 179° | 0.00
2: C2-C3-C4-C5 68°; C3-C4-C5-N6 -7°; C4-C5-O7-C8 179° | 0.05
3: C2-C3-C4-C5 -178°; C3-C4-C5-N6 122°; C4-C5-O7-C8 179° | 0.07
4: C2-C3-C4-C5 -180°; C3-C4-C5-N6 -113°; C4-C5-O7-C8 -178° | 2.33
5: C2-C3-C4-C5 -58°; C3-C4-C5-N6 127°; C4-C5-O7-C8 178° | 2.45

### CC(=O)Oc1cnc(C(F)(F)F)nc1

1: C1-C2-O4-C5 -179°; C2-O4-C5-C6 132°; N7-C8-C9-F10 -32° | 0.00
2: C1-C2-O4-C5 1°; C2-O4-C5-C6 91°; N7-C8-C9-F10 30° | 5.50

### CS[C@@H](CC=O)CCCl

1: C1-S2-C3-C4 117°; S2-C3-C4-C5 -70°; C3-C4-C5-O6 -13°; S2-C3-C7-C8 61°; C3-C7-C8-Cl9 62° | 0.00
2: C1-S2-C3-C4 82°; S2-C3-C4-C5 -166°; C3-C4-C5-O6 4°; S2-C3-C7-C8 63°; C3-C7-C8-Cl9 60° | 0.97
3: C1-S2-C3-C4 -53°; S2-C3-C4-C5 -48°; C3-C4-C5-O6 130°; S2-C3-C7-C8 61°; C3-C7-C8-Cl9 178° | 1.25
4: C1-S2-C3-C4 79°; S2-C3-C4-C5 -169°; C3-C4-C5-O6 -118°; S2-C3-C7-C8 67°; C3-C7-C8-Cl9 61° | 1.26
5: C1-S2-C3-C4 164°; S2-C3-C4-C5 -173°; C3-C4-C5-O6 14°; S2-C3-C7-C8 -64°; C3-C7-C8-Cl9 -83° | 1.38

### CS[C@@H]1C[C@@H](C(=O)Nc2ccccc2)[C@](C)(Br)CCCS1

1: C1-S2-C3-C4 -168°; C4-C5-C6-O7 48°; C5-C6-N8-C9 -176°; C6-N8-C9-C10 175° | 0.00
2: C1-S2-C3-C4 -69°; C4-C5-C6-O7 36°; C5-C6-N8-C9 178°; C6-N8-C9-C10 0° | 0.96
3: C1-S2-C3-C4 67°; C4-C5-C6-O7 32°; C5-C6-N8-C9 -176°; C6-N8-C9-C10 -10° | 3.91
4: C1-S2-C3-C4 -163°; C4-C5-C6-O7 31°; C5-C6-N8-C9 -174°; C6-N8-C9-C10 166° | 5.12
5: C1-S2-C3-C4 -172°; C4-C5-C6-O7 114°; C5-C6-N8-C9 175°; C6-N8-C9-C10 -5° | 6.09